**Conformers, computed (gas phase, atoms numbered as in the SMILES, hydrogens last, from a machine-learned potential, ±0.004 eV)**

O=COC[C@H]1CCCNC1:

conformer: shape | energy above the lowest (eV)
1: O1-C2-O3-C4 -1°; C2-O3-C4-C5 -87°; O3-C4-C5-C6 176°; C4 on C5 equatorial | 0.000
2: O1-C2-O3-C4 0°; C2-O3-C4-C5 -178°; O3-C4-C5-C6 62°; C4 on C5 equatorial | 0.011
3: O1-C2-O3-C4 0°; C2-O3-C4-C5 -84°; O3-C4-C5-C6 178°; C4 on C5 equatorial | 0.029
4: O1-C2-O3-C4 1°; C2-O3-C4-C5 -101°; O3-C4-C5-C6 -59°; C4 on C5 equatorial | 0.029
5: O1-C2-O3-C4 0°; C2-O3-C4-C5 -178°; O3-C4-C5-C6 63°; C4 on C5 equatorial | 0.040

[SiH3]/N=C/C=C\Br:

1: N2-C3-C4-C5 180° | 0.000
2: N2-C3-C4-C5 -180° | 0.078
3: N2-C3-C4-C5 -4° | 0.185

OC[C@H]([C@H]1CCOCN1)[C@@H](O)c1n[nH]c2c1CCOCC2:

1: H22-O1-C2-C3 -74°; O1-C2-C3-C4 169°; C2-C3-C4-C5 146°; C2-C3-C10-O11 47°; C3-C10-O11-H35 50°; C3 on C4 equatorial; hydrogen bond N9-H···N13 2.07 Å; hydrogen bond O11-H···N9 2.10 Å | 0.000
2: H22-O1-C2-C3 70°; O1-C2-C3-C4 -40°; C2-C3-C4-C5 -172°; C2-C3-C10-O11 -162°; C3-C10-O11-H35 93°; C3 on C4 equatorial; hydrogen bond O1-H···N9 2.21 Å; hydrogen bond O11-H···N13 2.21 Å | 0.097
3: H22-O1-C2-C3 -88°; O1-C2-C3-C4 169°; C2-C3-C4-C5 172°; C2-C3-C10-O11 -73°; C3-C10-O11-H35 47°; C3 on C4 equatorial; hydrogen bond O1-H···N13 1.98 Å; hydrogen bond O11-H···O1 1.95 Å | 0.099
4: H22-O1-C2-C3 76°; O1-C2-C3-C4 -164°; C2-C3-C4-C5 -177°; C2-C3-C10-O11 78°; C3-C10-O11-H35 136°; C3 on C4 equatorial; hydrogen bond N9-H···O11 2.17 Å; hydrogen bond O11-H···N13 2.04 Å | 0.219
5: H22-O1-C2-C3 51°; O1-C2-C3-C4 63°; C2-C3-C4-C5 160°; C2-C3-C10-O11 62°; C3-C10-O11-H35 69°; C3 on C4 equatorial; hydrogen bond O1-H···O11 1.96 Å; hydrogen bond N9-H···O1 2.21 Å; hydrogen bond O11-H···N9 2.16 Å | 0.231

OC[C@@H]([C@H]1CCOCN1)[C@H](O)c1n[nH]c2c1CCOCC2:

1: H22-O1-C2-C3 -51°; O1-C2-C3-C4 -61°; C2-C3-C4-C5 -58°; C2-C3-C10-O11 -65°; C3-C10-O11-H35 -50°; C3 on C4 equatorial; hydrogen bond O1-H···O11 2.02 Å; hydrogen bond N9-H···O1 2.24 Å; hydrogen bond O11-H···N9 1.90 Å | 0.000
2: H22-O1-C2-C3 -52°; O1-C2-C3-C4 69°; C2-C3-C4-C5 176°; C2-C3-C10-O11 -78°; C3-C10-O11-H35 -136°; C3 on C4 equatorial; hydrogen bond O1-H···N9 1.95 Å; hydrogen bond O11-H···N13 2.06 Å | 0.162
3: H22-O1-C2-C3 -35°; O1-C2-C3-C4 -171°; C2-C3-C4-C5 -52°; C2-C3-C10-O11 -152°; C3-C10-O11-H35 63°; C3 on C4 equatorial; hydrogen bond O1-H···N13 2.00 Å; hydrogen bond O11-H···N9 2.05 Å | 0.185
4: H22-O1-C2-C3 22°; O1-C2-C3-C4 -58°; C2-C3-C4-C5 -52°; C2-C3-C10-O11 -166°; C3-C10-O11-H35 -175°; hydrogen bond O1-H···N9 1.93 Å | 0.246
5: H22-O1-C2-C3 58°; O1-C2-C3-C4 -70°; C2-C3-C4-C5 -78°; C2-C3-C10-O11 -73°; C3-C10-O11-H35 57°; hydrogen bond O1-H···N9 1.91 Å; hydrogen bond O11-H···O1 2.00 Å | 0.268